**Proton affinities (calculated, isolated molecules, 298.15 K, machine-learned potential, ±2 kJ/mol)**

NC(=O)CC(=O)O:

ion formed: atom, proton affinity (kJ/mol)
NC(=[OH+])CC(=O)O: O, 881.9

ONC1CCCCCN1:

ONC1CCCCC[NH2+]1: N, 966.8
O[NH2+]C1CCCCCN1: N, 928.8

NCCCOO:

[NH3+]CCCOO: N, 941.8

NCCNC(=O)CC(F)(F)F:

[NH3+]CCNC(=O)CC(F)(F)F: N, 950.4

OB(O)N1CCCNC1:

OB(O)N1CCC[NH2+]C1: N, 940.1
OB(O)[NH+]1CCCNC1: N, 928.2
OB([OH2+])N1CCCNC1: O, 788.5

ClC1CCc2ncoc21:

ClC1CCc2[nH+]coc21: N, 884.9